Isomers, computed (gas phase, 298.15 K)

C8H10O5 (±0.2 kcal/mol):

| isomer | ΔH relative to the lowest isomer listed (kcal/mol) |
| --- | --- |
| C=C(CO/C=C\OC(C)=O)C(=O)O | 0.0 |
| C=C(CO/C=C/OC(C)=O)C(=O)O | 0.0 |

C4H8O2S2 (±0.18 kcal/mol):

| isomer | ΔH relative to the lowest isomer listed (kcal/mol) |
| --- | --- |
| CS/C=C\S(C)(=O)=O | 2.1 |
| CS/C=C/S(C)(=O)=O | 0.0 |

C11H16N2O (±0.6 kcal/mol):

| isomer | ΔH relative to the lowest isomer listed (kcal/mol) |
| --- | --- |
| CN(C)CC(=O)c1cccc(CN)c1 | 33.3 |
| CCNC(=O)c1cccc(N(C)C)c1 | 15.4 |
| CCCNC(=O)c1cccc(CN)c1 | 7.5 |
| CCc1cccc(C(=O)NCCN)c1 | 5.7 |
| CC(C)c1cccc(C(=O)NCN)c1 | 2.8 |
| CC(C)CNC(=O)c1cccc(N)c1 | 0.0 |

C9H17NO4S (±0.2 kcal/mol):

| isomer | ΔH relative to the lowest isomer listed (kcal/mol) |
| --- | --- |
| CO[C@]1(S(C)(=O)=O)CCCC[C@H](C=O)N1 | 1.2 |
| CO[C@]1(S(C)(=O)=O)CCCC[C@@H](C=O)N1 | 0.0 |

C15H13FO2 (±0.8 kcal/mol):

| isomer | ΔH relative to the lowest isomer listed (kcal/mol) |
| --- | --- |
| CC(=O)Oc1cccc(Cc2ccc(F)cc2)c1 | 12.4 |
| O=C(OCF)c1cccc(Cc2ccccc2)c1 | 10.5 |
| O=C(O)CCc1cccc(-c2ccc(F)cc2)c1 | 0.0 |

C4H6N4O (±0.19 kcal/mol):

| isomer | ΔH relative to the lowest isomer listed (kcal/mol) |
| --- | --- |
| Nc1ncc(/C=N/O)[nH]1 | 1.1 |
| Nc1ncc(/C=N\O)[nH]1 | 0.0 |

C13H17NO3 (±0.3 kcal/mol):

| isomer | ΔH relative to the lowest isomer listed (kcal/mol) |
| --- | --- |
| CC(C)[C@H]1CC[C@H](Oc2ccnc(C=O)c2)O1 | 1.0 |
| CC(C)[C@H]1CC[C@@H](Oc2ccnc(C=O)c2)O1 | 0.0 |

C15H17FN2O2 (±0.9 kcal/mol):

| isomer | ΔH relative to the lowest isomer listed (kcal/mol) |
| --- | --- |
| C[C@H](c1nnco1)c1cccc(C(C)(C)C)c1C(=O)F | 14.5 |
| Cc1c(F)coc1CCc1cccc(N)c1CC(N)=O | 0.0 |